# Geometry, calculated (gas phase, Å, at the energy minimum)

## C[S@@](=O)[C@H]1C=C[C@@H](C#N)C=C1, C8H9NOS

20
C[S@@](=O)[C@H]1C=C[C@@H](C#N)C=C1 C8H9NOS
H 2.711 0.639 0.641
S -1.361 -1.425 1.361
H -0.233 0.657 -2.607
C -1.624 0.349 1.390
H 2.092 1.080 -1.750
C 1.821 0.228 0.185
H -0.727 0.850 1.750
C 0.133 0.235 -1.681
H -2.446 0.512 2.081
C 0.867 2.311 -0.633
H 0.129 -2.551 0.002
C 1.248 -0.865 0.686
C -0.427 -0.860 -1.170
C 1.284 0.952 -1.023
H -1.261 -1.332 -1.671
H -1.894 0.692 0.394
O -2.536 -2.022 0.686
H 1.682 -1.346 1.553
N 0.528 3.367 -0.306
C 0.013 -1.470 0.113

Rotational constants (GHz): 1.782, 0.683, 0.631

## C[S@@](=O)[C@H]1C=C[C@H](C#N)C=C1, C8H9NOS

20
C[S@@](=O)[C@H]1C=C[C@H](C#N)C=C1 C8H9NOS
C 0.907 0.804 -0.645
C -0.801 -1.013 -0.826
H -0.686 1.826 1.194
H -0.313 0.405 -2.344
H -2.412 2.283 1.176
C 1.573 0.095 0.265
C 1.102 -1.243 0.771
N 3.012 -3.036 0.551
H -1.692 -1.422 -1.286
S -1.720 1.580 -0.942
H 2.500 0.469 0.677
H -0.490 -2.722 0.350
H 0.899 -1.160 1.845
H 1.273 1.771 -0.961
C -1.680 1.548 0.851
C -0.144 -1.733 0.082
H -1.961 0.557 1.204
C -0.371 0.347 -1.253
O -1.172 2.892 -1.357
C 2.174 -2.246 0.649

Rotational constants (GHz): 2.657, 0.529, 0.507

## CP(C)CC(=O)Nc1ccncc1S(C)(=O)=O, C10H15N2O3PS

32
CP(C)CC(=O)Nc1ccncc1S(C)(=O)=O C10H15N2O3PS
C 1.138 -1.397 -2.224
C -1.377 2.373 -1.253
H 0.568 -3.004 3.219
H 1.303 -1.023 -1.215
P 1.211 -0.952 2.090
H -1.097 -0.732 -0.147
H 1.661 -0.802 -2.967
H 1.684 0.648 3.889
H 0.812 -1.695 4.397
C 1.189 -2.148 3.480
O -0.782 -1.772 -3.938
N -1.384 2.379 -3.672
S -0.589 -1.362 -2.582
H 3.138 0.230 2.956
H -1.476 2.933 -0.340
C -1.001 0.346 -2.454
H -1.201 -1.181 2.050
C -1.486 2.994 -2.489
C -1.135 0.999 -1.214
C -0.762 0.758 1.224
H 1.947 1.349 2.283
C -0.538 -0.334 2.235
H 2.202 -2.508 3.653
O -1.259 -2.070 -1.519
O -0.643 1.937 1.487
H -1.676 4.059 -2.528
C 2.074 0.453 2.889
N -1.034 0.272 -0.038
H -0.724 0.068 3.230
H -1.053 0.553 -4.579
H 1.432 -2.443 -2.290
C -1.142 1.071 -3.633

Rotational constants (GHz): 0.596, 0.261, 0.201

## C[C@@H]1CC[C@@](S)(Nc2ccns2)CN1, C9H15N3S2

29
C[C@@H]1CC[C@@](S)(Nc2ccns2)CN1 C9H15N3S2
C -3.425 -1.208 1.350
C 2.945 0.915 -2.430
H 1.800 2.766 -0.696
H -4.098 -0.449 0.980
H -0.485 2.008 -0.272
C -2.063 -1.048 1.467
C 0.030 -0.672 -0.695
H 2.901 0.342 -3.354
S -1.407 -2.515 2.100
N -2.858 -3.307 2.180
H -0.157 -1.728 -0.501
C -3.812 -2.499 1.774
N 1.265 -0.529 -1.440
N -1.359 0.122 1.224
H 0.357 2.145 1.270
H 0.832 1.254 -2.368
H -4.830 -2.863 1.774
C 0.327 1.586 0.333
S 1.168 -0.638 1.768
H 2.466 1.399 0.192
C -0.033 0.130 0.621
C 1.615 0.865 -1.706
H 0.953 0.224 2.769
C 1.633 1.718 -0.438
H 3.221 1.943 -2.664
H -1.953 0.834 0.825
H 2.026 -0.980 -0.945
H -0.792 -0.305 -1.318
H 3.732 0.493 -1.802

Rotational constants (GHz): 1.337, 0.300, 0.293

## CC(=O)C(=O)/C=C\[C@@H](O)c1ccncc1, C11H11NO3

26
CC(=O)C(=O)/C=C\[C@@H](O)c1ccncc1 C11H11NO3
C -2.673 -2.800 -1.423
H -3.554 -2.667 -2.037
H 2.470 5.253 -0.017
N -2.429 -4.047 -1.007
H 3.325 3.792 0.557
C -0.633 0.311 0.781
H -1.157 -5.237 0.078
H -0.869 2.270 1.518
H 2.647 3.805 -1.052
O 1.245 -1.208 0.790
C 0.149 -0.747 0.028
H 0.397 -3.404 0.721
H 0.511 -0.302 -0.906
C 2.493 4.168 -0.037
C 1.055 2.105 0.526
C -0.470 -3.202 0.112
C -1.868 -1.714 -1.112
O 2.003 1.424 0.167
C -0.735 -1.913 -0.326
O 0.303 4.326 0.925
C -0.229 1.573 0.997
H 1.880 -0.482 0.779
H -2.121 -0.730 -1.485
H -1.600 0.014 1.171
C 1.203 3.636 0.505
C -1.343 -4.223 -0.253

Rotational constants (GHz): 1.871, 0.245, 0.229

## C/C(=C(F)\C(=N\c1ccnnc1)C(F)F)c1cncc(N)c1, C14H12F3N5

34
C/C(=C(F)\C(=N\c1ccnnc1)C(F)F)c1cncc(N)c1 C14H12F3N5
C -2.020 -0.482 -2.464
H -0.748 2.636 -0.815
C -3.142 -0.540 -3.283
C -3.140 1.189 -1.172
F 1.560 -2.892 1.022
H -4.096 -1.580 -4.737
C 4.293 1.121 3.522
C 2.335 0.220 2.558
N -3.171 -1.349 -4.416
H 5.068 1.871 3.591
H -1.160 -1.101 -2.680
N 4.412 0.113 4.384
N -4.226 1.138 -1.944
C -0.848 0.538 -0.475
H -1.108 2.204 0.856
H -5.110 0.279 -3.590
C 3.268 1.239 2.591
C -4.219 0.295 -2.971
H -3.178 1.884 -0.344
H 3.208 2.081 1.917
C -2.010 0.393 -1.379
C 2.494 -0.804 3.500
H 3.003 -1.530 0.941
N 1.230 0.274 1.699
F -0.491 -1.767 -0.510
C 1.041 -0.598 0.786
C 2.025 -1.730 0.509
H -2.588 -2.167 -4.359
H 0.526 2.026 0.262
N 3.493 -0.851 4.373
H 1.782 -1.618 3.556
C -0.141 -0.534 -0.084
C -0.517 1.931 -0.019
F 2.176 -1.886 -0.826

Rotational constants (GHz): 0.701, 0.128, 0.114